## Electron affinities of radicals (calculated, isolated molecules, 298.15 K, from a machine-learned potential, ±1.9 kJ/mol)

| radical | anion | electron affinity (kJ/mol) |
| --- | --- | --- |
| C1CC2[N]C2CS1 | C1CC2[N-]C2CS1 | 120 |
| C1CC2[N]CC2CN1 | C1CC2[N-]CC2CN1 | 82 |
| C1CC2NCC2C[N]1 | C1CC2NCC2C[N-]1 | 86 |
| C1CC2[N]CCC3NCNCC23C1 | C1CC2[N-]CCC3NCNCC23C1 | 107 |
| C1CC2NCCC3[N]CNCC32C1 | C1CC2NCCC3[N-]CNCC32C1 | 113 |
| C1CC2NCCC3NC[N]CC23C1 | C1CC2NCCC3NC[N-]CC23C1 | 113 |
| C1CC2[N]CCC3NCOCCC23C1 | C1CC2[N-]CCC3NCOCCC23C1 | 110 |
| C1CC2NCCC3[N]COCCC32C1 | C1CC2NCCC3[N-]COCCC32C1 | 138 |
| C1CC2[N]CNC2N1 | C1CC2[N-]CNC2N1 | 103 |
| C1[N]C2NCCC2N1 | C1[N-]C2NCCC2N1 | 100 |
| C1CC2NCNC2[N]1 | C1CC2NCNC2[N-]1 | 110 |
| C1CC2[N]COC2C1 | C1CC2[N-]COC2C1 | 109 |
| C1CC2[N]COC2CO1 | C1CC2[N-]COC2CO1 | 132 |